Bonds broken and formed (computed, gas phase, 298.15 K, bond dissociation enthalpies in kJ/mol, ±2 kJ/mol):

COCC=CC(=O)CCl + hydrogen, [H][H] -> C=CCOC + O=CCCl: ΔH 3.1 kJ/mol
  broken: C-C in COCC=CC(=O)CCl 406.6, H-H in hydrogen, [H][H] 435.4
  formed: C-H in C=CCOC 465.5, C-H in O=CCCl 373.4